## Electron affinities of radicals (calculated, gas phase, 298.15 K, machine-learned potential, ±1.9 kJ/mol)

radical: anion | electron affinity (kJ/mol)
[NH]CC(N)CC(N)=O: [NH-]CC(N)CC(N)=O | 135.4
NCC(N)[CH]C(N)=O: NCC(N)[CH-]C(N)=O | 167.2
[NH]C(=O)CC(N)CN: [NH-]C(=O)CC(N)CN | 292.2
[N-]=[N+]=NC=C[CH]C(=O)O: [N-]=[N+]=NC=C[CH-]C(=O)O | 189.5
[N-]=[N+]=NC=CCC([O])=O: [N-]=[N+]=NC=CCC(=O)[O-] | 352.4
Cc1cc(C[NH])on1: Cc1cc(C[NH-])on1 | 123.7